# Computed deprotonation enthalpies (gas phase, 298.15 K, ±1.8 kJ/mol)

## NC(=O)CNCO

ion formed: atom | deprotonation enthalpy (kJ/mol)
[NH-]C(=O)CNCO: N | 1456
NC(=O)[CH-]NCO: C | 1518
NC(=O)C[N-]CO: N | 1535

## NCCNCC(F)(F)F

NCC[N-]CC(F)(F)F: N | 1565
[NH-]CCNCC(F)(F)F: N | 1612

## NCCNCCN

NCC[N-]CCN: N | 1594
[NH-]CCNCCN: N | 1610

## NCCNCCO

NCCNCC[O-]: O | 1533
NCC[N-]CCO: N | 1574
[NH-]CCNCCO: N | 1612